# Reaction enthalpies from bond strengths, calculated (gas phase, 298.15 K, bond dissociation enthalpies in kcal/mol, machine-learned potential, ±0.6 kcal/mol)

O=C(O)CC(O)(O)CC(F)(F)F + OO -> OC(O)(O)CC(F)(F)F + O=C(O)CO; broken C-C in O=C(O)CC(O)(O)CC(F)(F)F 84.2, O-O in OO 50.1; formed C-O in OC(O)(O)CC(F)(F)F 101.6, C-O in O=C(O)CO 90.6; ΔH 134.3 - 192.2 = -57.9 kcal/mol